## Computed conformers (isolated molecules, atoms numbered as in the SMILES, hydrogens last, ±0.1 kcal/mol)

### NC[C@H]1CCC[C@@H]1Cc1ccccc1

conformer	shape	energy above the lowest (kcal/mol)
1	H15-N1-C2-C3 -57°; N1-C2-C3-C4 173°; C6-C7-C8-C9 177°; C7-C8-C9-C10 -75°	0.00
2	H15-N1-C2-C3 173°; N1-C2-C3-C4 62°; C6-C7-C8-C9 -179°; C7-C8-C9-C10 -76°	0.35
3	H15-N1-C2-C3 -66°; N1-C2-C3-C4 64°; C6-C7-C8-C9 64°; C7-C8-C9-C10 -101°	0.74
4	H15-N1-C2-C3 -172°; N1-C2-C3-C4 -66°; C6-C7-C8-C9 63°; C7-C8-C9-C10 -102°	1.16
5	H15-N1-C2-C3 179°; N1-C2-C3-C4 65°; C6-C7-C8-C9 -59°; C7-C8-C9-C10 -84°	1.20

### NC[C@H]1CCC[C@@H]1F

conformer	shape	energy above the lowest (kcal/mol)
1	H9-N1-C2-C3 -165°; N1-C2-C3-C4 -63°	0.00
2	H9-N1-C2-C3 178°; N1-C2-C3-C4 -175°	0.18
3	H9-N1-C2-C3 -178°; N1-C2-C3-C4 58°	0.37
4	H9-N1-C2-C3 -56°; N1-C2-C3-C4 179°	0.93